## Calculated bond dissociation enthalpy by substituent (isolated molecules, 298.15 K, ±0.6 kcal/mol)

substituent	molecule	product	bond dissociation enthalpy (kcal/mol)
isopropyl	CC(=O)NC1CCN(C(C)C)C(=O)C1	CC(=O)NC1C[CH]N(C(C)C)C(=O)C1 + [H]	90.3
hydroxy	CC(=O)NC1CCN(O)C(=O)C1	CC(=O)NC1C[CH]N(O)C(=O)C1 + [H]	91.3
dimethylamino	CC(=O)NC1CCN(N(C)C)C(=O)C1	CC(=O)NC1C[CH]N(N(C)C)C(=O)C1 + [H]	91.4
methoxy	CON1CCC(NC(C)=O)CC1=O	CON1[CH]CC(NC(C)=O)CC1=O + [H]	92.5
acetoxy	CC(=O)NC1CCN(OC(C)=O)C(=O)C1	CC(=O)NC1C[CH]N(OC(C)=O)C(=O)C1 + [H]	93.2
carbamoyl	CC(=O)NC1CCN(C(N)=O)C(=O)C1	CC(=O)NC1C[CH]N(C(N)=O)C(=O)C1 + [H]	94.5
methoxycarbonyl	COC(=O)N1CCC(NC(C)=O)CC1=O	COC(=O)N1[CH]CC(NC(C)=O)CC1=O + [H]	95.0
nitro	CC(=O)NC1CCN([N+](=O)[O-])C(=O)C1	CC(=O)NC1C[CH]N([N+](=O)[O-])C(=O)C1 + [H]	95.6

substituent	molecule	product	bond dissociation enthalpy (kcal/mol)
methylthio	CC#CCC(N)(O)SC	CC#C[CH]C(N)(O)SC + [H]	88.8
methoxy	CC#CCC(N)(O)OC	CC#C[CH]C(N)(O)OC + [H]	89.9
cyclopropyl	CC#CCC(N)(O)C1CC1	CC#C[CH]C(N)(O)C1CC1 + [H]	90.4
H	CC#CCC(N)O	CC#C[CH]C(N)O + [H]	91.1
4-chlorophenyl	CC#CCC(N)(O)c1ccc(Cl)cc1	CC#C[CH]C(N)(O)c1ccc(Cl)cc1 + [H]	91.6
cyclobutyl	CC#CCC(N)(O)C1CCC1	CC#C[CH]C(N)(O)C1CCC1 + [H]	91.6
fluoro	CC#CCC(N)(O)F	CC#C[CH]C(N)(O)F + [H]	91.6

substituent	molecule	product	bond dissociation enthalpy (kcal/mol)
4-chlorophenyl	COCNC(=O)Nc1ccc(Cl)cc1	COCN[C]=O + [NH]c1ccc(Cl)cc1	81.9
2-hydroxyethyl	COCNC(=O)NCCO	COCN[C]=O + [NH]CCO	93.8
ethyl	CCNC(=O)NCOC	CC[NH] + COCN[C]=O	95.0
benzyl	COCNC(=O)NCc1ccccc1	COCN[C]=O + [NH]Cc1ccccc1	95.1
carboxymethyl	COCNC(=O)NCC(=O)O	COCN[C]=O + [NH]CC(=O)O	95.7
hydroxymethyl	COCNC(=O)NCO	COCN[C]=O + [NH]CO	96.7
H	COCNC(N)=O	COCN[C]=O + [NH2]	97.6
silyl	COCNC(=O)N[SiH3]	COCN[C]=O + [NH][SiH3]	103.9